Deprotonation enthalpies (computed, isolated molecules, 298.15 K, ±2 kJ/mol)

**FC1CCC(S)C1**

ion formed,atom,deprotonation enthalpy (kJ/mol)
FC1CCC([S-])C1,S,1457

**N#CC1CCC(C#N)C1**

ion formed,atom,deprotonation enthalpy (kJ/mol)
N#C[C-]1CCC(C#N)C1,C,1522

**N#CC1CCC(c2ccccc2)C1**

ion formed,atom,deprotonation enthalpy (kJ/mol)
N#C[C-]1CCC(c2ccccc2)C1,C,1556

**NC(=O)C1CCC(C(N)=O)C1**

ion formed,atom,deprotonation enthalpy (kJ/mol)
[NH-]C(=O)C1CCC(C(N)=O)C1,N,1448
NC(=O)[C-]1CCC(C(N)=O)C1,C,1525

**NC(=O)C1CCC(Cl)C1**

ion formed,atom,deprotonation enthalpy (kJ/mol)
[NH-]C(=O)C1CCC(Cl)C1,N,1484
NC(=O)[C-]1CCC(Cl)C1,C,1543

**NC(=O)C1CCC(O)C1**

ion formed,atom,deprotonation enthalpy (kJ/mol)
[NH-]C(=O)C1CCC(O)C1,N,1463
NC(=O)C1CCC([O-])C1,O,1478
NC(=O)[C-]1CCC(O)C1,C,1557